Calculated bond dissociation enthalpy by substituent (isolated molecules, 298.15 K, machine-learned potential, ±0.02 eV)

substituent,molecule,product,bond dissociation enthalpy (eV)
tert-butyl,CC(C)(C)c1nc(C#N)co1,CC(C)(C)c1nc(C#N)[c]o1 + [H],5.296
isopropyl,CC(C)c1nc(C#N)co1,CC(C)c1nc(C#N)[c]o1 + [H],5.300
aminomethyl,N#Cc1coc(CN)n1,N#Cc1[c]oc(CN)n1 + [H],5.301
ethyl,CCc1nc(C#N)co1,CCc1nc(C#N)[c]o1 + [H],5.304
benzyl,N#Cc1coc(Cc2ccccc2)n1,N#Cc1[c]oc(Cc2ccccc2)n1 + [H],5.308
methyl,Cc1nc(C#N)co1,Cc1nc(C#N)[c]o1 + [H],5.310
vinyl,C=Cc1nc(C#N)co1,C=Cc1nc(C#N)[c]o1 + [H],5.313
cyclopropyl,N#Cc1coc(C2CC2)n1,N#Cc1[c]oc(C2CC2)n1 + [H],5.317
phenyl,N#Cc1coc(-c2ccccc2)n1,N#Cc1[c]oc(-c2ccccc2)n1 + [H],5.317
ethynyl,C#Cc1nc(C#N)co1,C#Cc1nc(C#N)[c]o1 + [H],5.319
dimethylamino,CN(C)c1nc(C#N)co1,CN(C)c1nc(C#N)[c]o1 + [H],5.321
acetyl,CC(=O)c1nc(C#N)co1,CC(=O)c1nc(C#N)[c]o1 + [H],5.323
formyl,N#Cc1coc(C=O)n1,N#Cc1[c]oc(C=O)n1 + [H],5.327
methoxycarbonyl,COC(=O)c1nc(C#N)co1,COC(=O)c1nc(C#N)[c]o1 + [H],5.328
methylthio,CSc1nc(C#N)co1,CSc1nc(C#N)[c]o1 + [H],5.329
acetoxy,CC(=O)Oc1nc(C#N)co1,CC(=O)Oc1nc(C#N)[c]o1 + [H],5.329
H,N#Cc1cocn1,N#Cc1[c]ocn1 + [H],5.329
hydroxymethyl,N#Cc1coc(CO)n1,N#Cc1[c]oc(CO)n1 + [H],5.334
bromo,N#Cc1coc(Br)n1,N#Cc1[c]oc(Br)n1 + [H],5.336
chloro,N#Cc1coc(Cl)n1,N#Cc1[c]oc(Cl)n1 + [H],5.340
carbamoyl,N#Cc1coc(C(N)=O)n1,N#Cc1[c]oc(C(N)=O)n1 + [H],5.340
amino,N#Cc1coc(N)n1,N#Cc1[c]oc(N)n1 + [H],5.340
methoxy,COc1nc(C#N)co1,COc1nc(C#N)[c]o1 + [H],5.340
mercapto,N#Cc1coc(S)n1,N#Cc1[c]oc(S)n1 + [H],5.341
carboxy,N#Cc1coc(C(=O)O)n1,N#Cc1[c]oc(C(=O)O)n1 + [H],5.346
hydroxy,N#Cc1coc(O)n1,N#Cc1[c]oc(O)n1 + [H],5.354
trifluoromethyl,N#Cc1coc(C(F)(F)F)n1,N#Cc1[c]oc(C(F)(F)F)n1 + [H],5.355
methylsulfonyl,CS(=O)(=O)c1nc(C#N)co1,CS(=O)(=O)c1nc(C#N)[c]o1 + [H],5.355
cyano,N#Cc1coc(C#N)n1,N#Cc1[c]oc(C#N)n1 + [H],5.355
acetamido,CC(=O)Nc1nc(C#N)co1,CC(=O)Nc1nc(C#N)[c]o1 + [H],5.357
nitro,N#Cc1coc([N+](=O)[O-])n1,N#Cc1[c]oc([N+](=O)[O-])n1 + [H],5.362
fluoro,N#Cc1coc(F)n1,N#Cc1[c]oc(F)n1 + [H],5.363